Reaction enthalpies from bond strengths, computed (gas phase, 298.15 K, bond dissociation enthalpies in kJ/mol, machine-learned potential, ±3 kJ/mol):

COC(=O)N1CC(NC(C)=O)CC1=O + S (hydrogen sulfide) → CC(=O)NS + COC(=O)N1CCCC1=O
Broken: N-C in COC(=O)N1CC(NC(C)=O)CC1=O 394, S-H in S (hydrogen sulfide) 380
Formed: N-S in CC(=O)NS 304, C-H in COC(=O)N1CCCC1=O 411
ΔH = 774 - 715 = 59 kJ/mol